Relaxed molecules, computed positions (Å). Atoms in the order of the SMILES, hydrogens last

C=C[C@H](CC)OC/C=C\Oc1ccccc1:

atom x y z
C1 -2.388 0.106 0.867
C2 -2.724 -0.419 -0.310
C3 -1.892 -0.299 -1.552
C4 -2.667 0.314 -2.706
C5 -3.082 1.752 -2.437
O6 -1.477 -1.593 -1.985
C7 -0.426 -2.133 -1.193
C8 0.895 -1.516 -1.534
C9 1.575 -0.683 -0.747
O10 1.073 -0.256 0.454
C11 1.980 0.085 1.427
C12 3.234 -0.506 1.527
C13 4.083 -0.122 2.562
C14 3.684 0.830 3.490
C15 2.418 1.402 3.384
C16 1.565 1.035 2.355
H17 -3.016 -0.003 1.738
H18 -1.462 0.654 0.978
H19 -3.642 -0.988 -0.418
H20 -1.012 0.319 -1.336
H21 -3.542 -0.308 -2.901
H22 -2.034 0.259 -3.593
H23 -2.211 2.383 -2.255
H24 -3.728 1.821 -1.562
H25 -3.623 2.164 -3.287
H26 -0.642 -2.011 -0.130
H27 -0.410 -3.196 -1.423
H28 1.320 -1.727 -2.506
H29 2.527 -0.250 -1.027
H30 3.536 -1.268 0.823
H31 5.057 -0.583 2.644
H32 4.347 1.119 4.291
H33 2.096 2.143 4.104
H34 0.582 1.472 2.255

COOC/C=C/CF:

atom x y z
C1 2.422 0.242 0.672
O2 1.531 1.337 0.734
O3 0.617 1.034 1.823
C4 -0.680 1.011 1.243
C5 -0.897 -0.172 0.359
C6 -1.151 -0.063 -0.942
C7 -1.364 -1.215 -1.862
F8 -1.245 -2.420 -1.195
H9 3.136 0.510 -0.105
H10 1.900 -0.675 0.401
H11 2.941 0.113 1.621
H12 -1.335 0.975 2.115
H13 -0.855 1.945 0.706
H14 -0.824 -1.152 0.814
H15 -1.211 0.917 -1.404
H16 -2.359 -1.180 -2.308
H17 -0.626 -1.208 -2.667

CN(C)C[C@H](N=O)S(C)(=O)=O:

atom x y z
C1 1.547 -1.631 -0.947
N2 0.938 -0.559 -0.172
C3 1.905 0.011 0.753
C4 0.376 0.442 -1.057
C5 -0.812 1.218 -0.489
N6 -0.438 2.046 0.694
O7 -0.248 3.200 0.401
S8 -2.211 0.174 -0.045
C9 -1.778 -0.604 1.473
O10 -2.316 -0.821 -1.071
O11 -3.298 1.073 0.209
H12 0.793 -2.096 -1.579
H13 1.940 -2.384 -0.267
H14 2.373 -1.276 -1.580
H15 2.306 -0.781 1.384
H16 1.425 0.748 1.395
H17 2.742 0.495 0.230
H18 -0.010 -0.058 -1.945
H19 1.127 1.177 -1.386
H20 -1.216 1.880 -1.259
H21 -0.894 -1.210 1.304
H22 -2.644 -1.209 1.734
H23 -1.607 0.165 2.220

O=C(/C=C\c1ccco1)OCF:

atom x y z
O1 -0.910 -1.259 -0.013
C2 -0.912 -0.747 1.076
C3 -0.122 0.393 1.537
C4 0.737 1.131 0.804
C5 1.137 1.073 -0.573
C6 0.866 0.326 -1.691
C7 1.652 0.871 -2.743
C8 2.346 1.906 -2.203
O9 2.054 2.050 -0.895
O10 -1.698 -1.201 2.103
C11 -2.534 -2.273 1.784
F12 -3.666 -1.804 1.180
H13 -0.260 0.655 2.576
H14 1.231 1.938 1.333
H15 0.188 -0.504 -1.729
H16 1.695 0.536 -3.764
H17 3.058 2.603 -2.606
H18 -2.814 -2.733 2.726
H19 -2.044 -2.958 1.099

CC(=O)O[C@H](Cc1cccs1)C(N)=O:

atom x y z
C1 0.429 3.212 -0.942
C2 1.171 2.176 -0.158
O3 2.366 2.079 -0.062
O4 0.307 1.324 0.442
C5 0.893 0.240 1.177
C6 1.375 -0.871 0.247
C7 0.286 -1.402 -0.632
C8 -0.640 -2.366 -0.336
C9 -1.564 -2.590 -1.393
C10 -1.326 -1.791 -2.474
S11 0.022 -0.770 -2.209
C12 -0.139 -0.299 2.157
N13 -1.303 0.380 2.238
O14 0.125 -1.278 2.828
H15 -0.252 3.754 -0.290
H16 1.136 3.897 -1.397
H17 -0.163 2.719 -1.711
H18 1.737 0.619 1.753
H19 1.752 -1.671 0.882
H20 2.205 -0.487 -0.343
H21 -0.649 -2.891 0.608
H22 -2.362 -3.315 -1.356
H23 -1.859 -1.757 -3.410
H24 -2.026 -0.002 2.818
H25 -1.519 1.088 1.563

C=CCC/C(O)=C\C(=O)O:

atom x y z
C1 -3.456 0.169 0.960
C2 -2.159 0.449 1.063
C3 -1.165 0.268 -0.039
C4 -0.104 -0.778 0.338
C5 0.898 -0.939 -0.754
O6 0.527 -1.901 -1.628
C7 2.031 -0.230 -0.929
C8 2.458 0.837 -0.033
O9 1.864 1.289 0.920
O10 3.670 1.316 -0.403
H11 -4.132 0.312 1.791
H12 -3.875 -0.208 0.036
H13 -1.766 0.824 2.003
H14 -0.653 1.213 -0.232
H15 -1.674 -0.036 -0.954
H16 0.396 -0.466 1.250
H17 -0.583 -1.743 0.499
H18 1.171 -1.951 -2.342
H19 2.676 -0.439 -1.771
H20 3.877 2.015 0.227

O=C(/C=C/[C@H](O)C1CCC1)c1ccco1:

atom x y z
O1 1.155 -2.514 1.473
C2 1.335 -1.308 1.444
C3 0.980 -0.463 0.279
C4 0.406 -1.017 -0.792
C5 -0.029 -0.272 -2.014
O6 0.431 1.067 -2.041
C7 -1.546 -0.247 -2.090
C8 -2.224 0.549 -3.226
C9 -3.312 0.967 -2.211
C10 -2.327 0.617 -1.074
C11 1.928 -0.640 2.609
C12 2.350 -1.138 3.805
C13 2.835 -0.028 4.551
C14 2.671 1.060 3.753
O15 2.123 0.713 2.567
H16 1.179 0.598 0.327
H17 0.210 -2.084 -0.775
H18 0.343 -0.810 -2.897
H19 1.390 1.054 -2.040
H20 -1.913 -1.275 -2.075
H21 -2.531 0.001 -4.114
H22 -1.607 1.398 -3.514
H23 -4.155 0.278 -2.229
H24 -3.683 1.986 -2.262
H25 -1.734 1.483 -0.783
H26 -2.717 0.126 -0.185
H27 2.307 -2.173 4.092
H28 3.247 -0.031 5.544
H29 2.885 2.105 3.881

C=CCC(=O)/C=C\C=O:

atom x y z
C1 0.695 -1.595 -2.414
C2 -0.027 -1.767 -1.308
C3 0.483 -1.503 0.081
C4 -0.290 -0.353 0.699
O5 -1.156 -0.541 1.528
C6 0.059 0.999 0.179
C7 -0.202 2.168 0.786
C8 -0.865 2.351 2.096
O9 -1.111 3.466 2.507
H10 0.277 -1.790 -3.391
H11 1.724 -1.264 -2.367
H12 -1.055 -2.103 -1.381
H13 0.336 -2.372 0.720
H14 1.545 -1.255 0.041
H15 0.592 1.011 -0.764
H16 0.107 3.094 0.316
H17 -1.111 1.456 2.675